**Bond dissociation enthalpy by substituent, calculated (isolated molecules, 298.15 K, machine-learned potential, ±2 kJ/mol)**

substituent: molecule | product | bond dissociation enthalpy (kJ/mol)
4-fluorophenyl: CB(C)Cc1ccc(F)cc1 | CB(C)[CH]c1ccc(F)cc1 + [H] | 354
4-cyanophenyl: CB(C)Cc1ccc(C#N)cc1 | CB(C)[CH]c1ccc(C#N)cc1 + [H] | 358
dihydroxyboryl: CB(C)CB(O)O | CB(C)[CH]B(O)O + [H] | 401
dimethylamino: CB(C)CN(C)C | CB(C)[CH]N(C)C + [H] | 319
4-methoxyphenyl: COc1ccc(CB(C)C)cc1 | COc1ccc([CH]B(C)C)cc1 + [H] | 347
nitro: CB(C)C[N+](=O)[O-] | CB(C)[CH][N+](=O)[O-] + [H] | 402
methoxycarbonyl: COC(=O)CB(C)C | COC(=O)[CH]B(C)C + [H] | 396
propynyl: CC#CCB(C)C | CC#C[CH]B(C)C + [H] | 346
cyanomethyl: CB(C)CCC#N | CB(C)[CH]CC#N + [H] | 393
acetamido: CB(C)CNC(C)=O | CB(C)[CH]NC(C)=O + [H] | 332
methylsulfonyl: CB(C)CS(C)(=O)=O | CB(C)[CH]S(C)(=O)=O + [H] | 406
trimethylsilyl: CB(C)C[Si](C)(C)C | CB(C)[CH][Si](C)(C)C + [H] | 412
phenoxy: CB(C)COc1ccccc1 | CB(C)[CH]Oc1ccccc1 + [H] | 350
benzyl: CB(C)CCc1ccccc1 | CB(C)[CH]Cc1ccccc1 + [H] | 383
aminomethyl: CB(C)CCN | CB(C)[CH]CN + [H] | 386
methylsulfinyl: CB(C)CS(C)=O | CB(C)[CH]S(C)=O + [H] | 384
dimethylphosphino: CB(C)CP(C)C | CB(C)[CH]P(C)C + [H] | 367
propargyl: C#CCCB(C)C | C#CC[CH]B(C)C + [H] | 389
methoxymethyl: COCCB(C)C | COC[CH]B(C)C + [H] | 387
carboxymethyl: CB(C)CCC(=O)O | CB(C)[CH]CC(=O)O + [H] | 406
2-hydroxyethyl: CB(C)CCCO | CB(C)[CH]CCO + [H] | 402
difluoromethyl: CB(C)CC(F)F | CB(C)[CH]C(F)F + [H] | 406
isopropenyl: C=C(C)CB(C)C | C=C(C)[CH]B(C)C + [H] | 351
methoxy: COCB(C)C | CO[CH]B(C)C + [H] | 340
formyl: CB(C)CC=O | CB(C)[CH]C=O + [H] | 383
4-methylphenyl: CB(C)Cc1ccc(C)cc1 | CB(C)[CH]c1ccc(C)cc1 + [H] | 353
2-furyl: CB(C)Cc1ccco1 | CB(C)[CH]c1ccco1 + [H] | 331
tert-butyl: CB(C)CC(C)(C)C | CB(C)[CH]C(C)(C)C + [H] | 385
acetyl: CB(C)CC(C)=O | CB(C)[CH]C(C)=O + [H] | 389
silyl: CB(C)C[SiH3] | CB(C)[CH][SiH3] + [H] | 410
chloromethyl: CB(C)CCCl | CB(C)[CH]CCl + [H] | 389
2-oxopropyl: CB(C)CCC(C)=O | CB(C)[CH]CC(C)=O + [H] | 385
hydroxy: CB(C)CO | CB(C)[CH]O + [H] | 332
trifluoromethoxy: CB(C)COC(F)(F)F | CB(C)[CH]OC(F)(F)F + [H] | 369
4-nitrophenyl: CB(C)Cc1ccc([N+](=O)[O-])cc1 | CB(C)[CH]c1ccc([N+](=O)[O-])cc1 + [H] | 359
cyano: CB(C)CC#N | CB(C)[CH]C#N + [H] | 375
carboxy: CB(C)CC(=O)O | CB(C)[CH]C(=O)O + [H] | 397
vinyl: C=CCB(C)C | C=C[CH]B(C)C + [H] | 337
oxiranyl: CB(C)CC1CO1 | CB(C)[CH]C1CO1 + [H] | 379
allyl: C=CCCB(C)C | C=CC[CH]B(C)C + [H] | 383

isopropyl: C=CCNC(=O)C(N)C(C)C | C=CC[NH] + CC(C)C(N)[C]=O | 410
bromo: C=CCNC(=O)C(N)Br | C=CC[NH] + NC(Br)[C]=O | 421
carboxy: C=CCNC(=O)C(N)C(=O)O | C=CC[NH] + NC([C]=O)C(=O)O | 438
hydroxymethyl: C=CCNC(=O)C(N)CO | C=CC[NH] + NC([C]=O)CO | 420
H: C=CCNC(=O)CN | C=CC[NH] + NC[C]=O | 409
cyano: C=CCNC(=O)C(N)C#N | C=CC[NH] + N#CC(N)[C]=O | 421
benzyl: C=CCNC(=O)C(N)Cc1ccccc1 | C=CC[NH] + NC([C]=O)Cc1ccccc1 | 416
phenyl: C=CCNC(=O)C(N)c1ccccc1 | C=CC[NH] + NC([C]=O)c1ccccc1 | 419
mercapto: C=CCNC(=O)C(N)S | C=CC[NH] + NC(S)[C]=O | 418
amino: C=CCNC(=O)C(N)N | C=CC[NH] + NC(N)[C]=O | 419
fluoro: C=CCNC(=O)C(N)F | C=CC[NH] + NC(F)[C]=O | 415
trifluoromethyl: C=CCNC(=O)C(N)C(F)(F)F | C=CC[NH] + NC([C]=O)C(F)(F)F | 417
carbamoyl: C=CCNC(=O)C(N)C(N)=O | C=CC[NH] + NC(=O)C(N)[C]=O | 441
4-nitrophenyl: C=CCNC(=O)C(N)c1ccc([N+](=O)[O-])cc1 | C=CC[NH] + NC([C]=O)c1ccc([N+](=O)[O-])cc1 | 419
formyl: C=CCNC(=O)C(N)C=O | C=CC[NH] + NC([C]=O)C=O | 428
methylthio: C=CCNC(=O)C(N)SC | C=CC[NH] + CSC(N)[C]=O | 419
aminomethyl: C=CCNC(=O)C(N)CN | C=CC[NH] + NCC(N)[C]=O | 418
methoxy: C=CCNC(=O)C(N)OC | C=CC[NH] + COC(N)[C]=O | 417
ethyl: C=CCNC(=O)C(N)CC | C=CC[NH] + CCC(N)[C]=O | 410
methylsulfonyl: C=CCNC(=O)C(N)S(C)(=O)=O | C=CC[NH] + CS(=O)(=O)C(N)[C]=O | 433
methyl: C=CCNC(=O)C(C)N | C=CC[NH] + CC(N)[C]=O | 411
acetamido: C=CCNC(=O)C(N)NC(C)=O | C=CC[NH] + CC(=O)NC(N)[C]=O | 437
nitro: C=CCNC(=O)C(N)[N+](=O)[O-] | C=CC[NH] + NC([C]=O)[N+](=O)[O-] | 429
ethynyl: C#CC(N)C(=O)NCC=C | C#CC(N)[C]=O + C=CC[NH] | 416
acetoxy: C=CCNC(=O)C(N)OC(C)=O | C=CC[NH] + CC(=O)OC(N)[C]=O | 425
methoxycarbonyl: C=CCNC(=O)C(N)C(=O)OC | C=CC[NH] + COC(=O)C(N)[C]=O | 418
tert-butyl: C=CCNC(=O)C(N)C(C)(C)C | C=CC[NH] + CC(C)(C)C(N)[C]=O | 407
vinyl: C=CCNC(=O)C(N)C=C | C=CC[NH] + C=CC(N)[C]=O | 412
acetyl: C=CCNC(=O)C(N)C(C)=O | C=CC[NH] + CC(=O)C(N)[C]=O | 428
cyclopropyl: C=CCNC(=O)C(N)C1CC1 | C=CC[NH] + NC([C]=O)C1CC1 | 415
chloro: C=CCNC(=O)C(N)Cl | C=CC[NH] + NC(Cl)[C]=O | 419
hydroxy: C=CCNC(=O)C(N)O | C=CC[NH] + NC(O)[C]=O | 434
dimethylamino: C=CCNC(=O)C(N)N(C)C | C=CC[NH] + CN(C)C(N)[C]=O | 420

aminomethyl: NCCNC(=O)C(N)CN | NCCNC(=O)[C](N)CN + [H] | 361
phenyl: NCCNC(=O)C(N)c1ccccc1 | NCCNC(=O)[C](N)c1ccccc1 + [H] | 329
methoxy: COC(N)C(=O)NCCN | CO[C](N)C(=O)NCCN + [H] | 353
tert-butyl: CC(C)(C)C(N)C(=O)NCCN | CC(C)(C)[C](N)C(=O)NCCN + [H] | 359
cyclopropyl: NCCNC(=O)C(N)C1CC1 | NCCNC(=O)[C](N)C1CC1 + [H] | 342
formyl: NCCNC(=O)C(N)C=O | NCCNC(=O)[C](N)C=O + [H] | 323
ethyl: CCC(N)C(=O)NCCN | CC[C](N)C(=O)NCCN + [H] | 343
amino: NCCNC(=O)C(N)N | NCCNC(=O)[C](N)N + [H] | 337
methoxycarbonyl: COC(=O)C(N)C(=O)NCCN | COC(=O)[C](N)C(=O)NCCN + [H] | 299
benzyl: NCCNC(=O)C(N)Cc1ccccc1 | NCCNC(=O)[C](N)Cc1ccccc1 + [H] | 357
trifluoromethyl: NCCNC(=O)C(N)C(F)(F)F | NCCNC(=O)[C](N)C(F)(F)F + [H] | 368
methylthio: CSC(N)C(=O)NCCN | CS[C](N)C(=O)NCCN + [H] | 328
ethynyl: C#CC(N)C(=O)NCCN | C#C[C](N)C(=O)NCCN + [H] | 297
hydroxy: NCCNC(=O)C(N)O | NCCNC(=O)[C](N)O + [H] | 354
acetamido: CC(=O)NC(N)C(=O)NCCN | CC(=O)N[C](N)C(=O)NCCN + [H] | 343
acetoxy: CC(=O)OC(N)C(=O)NCCN | CC(=O)O[C](N)C(=O)NCCN + [H] | 393
fluoro: NCCNC(=O)C(N)F | NCCNC(=O)[C](N)F + [H] | 366
isopropyl: CC(C)C(N)C(=O)NCCN | CC(C)[C](N)C(=O)NCCN + [H] | 358
bromo: NCCNC(=O)C(N)Br | NCCNC(=O)[C](N)Br + [H] | 364
carboxy: NCCNC(=O)C(N)C(=O)O | NCCNC(=O)[C](N)C(=O)O + [H] | 327
vinyl: C=CC(N)C(=O)NCCN | C=C[C](N)C(=O)NCCN + [H] | 312
nitro: NCCNC(=O)C(N)[N+](=O)[O-] | NCCNC(=O)[C](N)[N+](=O)[O-] + [H] | 316
acetyl: CC(=O)C(N)C(=O)NCCN | CC(=O)[C](N)C(=O)NCCN + [H] | 322
dimethylamino: CN(C)C(N)C(=O)NCCN | CN(C)[C](N)C(=O)NCCN + [H] | 350
methyl: CC(N)C(=O)NCCN | C[C](N)C(=O)NCCN + [H] | 359
H: NCCNC(=O)CN | N[CH]C(=O)NCCN + [H] | 347
hydroxymethyl: NCCNC(=O)C(N)CO | NCCNC(=O)[C](N)CO + [H] | 366
methylsulfonyl: CS(=O)(=O)C(N)C(=O)NCCN | CS(=O)(=O)[C](N)C(=O)NCCN + [H] | 366
mercapto: NCCNC(=O)C(N)S | NCCNC(=O)[C](N)S + [H] | 339
chloro: NCCNC(=O)C(N)Cl | NCCNC(=O)[C](N)Cl + [H] | 360
2-oxopropyl: CC(=O)CC(N)C(=O)NCCN | CC(=O)C[C](N)C(=O)NCCN + [H] | 346
4-chlorophenyl: NCCNC(=O)C(N)c1ccc(Cl)cc1 | NCCNC(=O)[C](N)c1ccc(Cl)cc1 + [H] | 325
carbamoyl: NCCNC(=O)C(N)C(N)=O | NCCNC(=O)[C](N)C(N)=O + [H] | 338
cyano: N#CC(N)C(=O)NCCN | N#C[C](N)C(=O)NCCN + [H] | 336